# Calculated geometry and vibrations of NC/C=C\C=N/S, C4H8N2S (isolated molecules, Å, at the energy minimum)

Frequencies (harmonic, cm-1): 31, 55, 154, 219, 236, 276, 310, 415, 504, 543, 662, 679, 769, 843, 910, 914, 1007, 1014, 1042, 1087, 1154, 1185, 1270, 1319, 1363, 1406, 1452, 1513, 1610, 1660, 1685, 2718, 3028, 3066, 3149, 3160, 3178, 3509, 3599
Zero-point energy: 315 kJ/mol
Entropy at 298.15 K (vibrations below 60 cm^-1 counted as 60): 381.1 J/(mol K)
Rotational constants (GHz): 8.501, 0.769, 0.734

15
NC/C=C\C=N/S
H -1.8514 0.8215 -0.2415
C 0.1794 1.4803 0.1415
S -1.5918 3.3439 0.2664
H 1.5378 -3.1935 0.3631
N -0.0108 2.7300 0.3798
H 0.9417 -1.8780 -1.4796
H 1.2141 1.1668 0.2276
C -0.5725 -0.8081 -0.4721
H 1.5647 -0.7969 -0.2447
H -1.2362 4.5806 0.6197
H 0.6099 -2.3318 1.3847
H -1.4101 -1.4596 -0.6912
N 0.6912 -2.6454 0.4267
C 0.7563 -1.4944 -0.4743
C -0.8224 0.4845 -0.2062